Effects of one substituent, calculated (isolated molecules, 298.15 K, ±2 kJ/mol)

**Bond dissociation enthalpy**

{"substituent": "benzyl", "molecule": "C#Cc1cscc1Cc1ccccc1", "product": "C#Cc1[c]scc1Cc1ccccc1 + [H]", "bond_dissociation_enthalpy_kj_per_mol": 495.2}
{"substituent": "cyclopropyl", "molecule": "C#Cc1cscc1C1CC1", "product": "C#Cc1[c]scc1C1CC1 + [H]", "bond_dissociation_enthalpy_kj_per_mol": 495.7}
{"substituent": "chloro", "molecule": "C#Cc1cscc1Cl", "product": "C#Cc1[c]scc1Cl + [H]", "bond_dissociation_enthalpy_kj_per_mol": 497.4}
{"substituent": "H", "molecule": "C#Cc1ccsc1", "product": "C#Cc1[c]scc1 + [H]", "bond_dissociation_enthalpy_kj_per_mol": 497.7}
{"substituent": "nitro", "molecule": "C#Cc1cscc1[N+](=O)[O-]", "product": "C#Cc1[c]scc1[N+](=O)[O-] + [H]", "bond_dissociation_enthalpy_kj_per_mol": 499.4}

{"substituent": "ethyl", "molecule": "CCCC(=N)OCCCl", "product": "CCCC(=[N])OCCCl + [H]", "bond_dissociation_enthalpy_kj_per_mol": 411.7}
{"substituent": "cyclobutyl", "molecule": "N=C(CC1CCC1)OCCCl", "product": "[N]=C(CC1CCC1)OCCCl + [H]", "bond_dissociation_enthalpy_kj_per_mol": 411.9}
{"substituent": "H", "molecule": "CC(=N)OCCCl", "product": "CC(=[N])OCCCl + [H]", "bond_dissociation_enthalpy_kj_per_mol": 413.2}
{"substituent": "methoxycarbonyl", "molecule": "COC(=O)CC(=N)OCCCl", "product": "COC(=O)CC(=[N])OCCCl + [H]", "bond_dissociation_enthalpy_kj_per_mol": 417.8}
{"substituent": "carbamoyl", "molecule": "N=C(CC(N)=O)OCCCl", "product": "[N]=C(CC(N)=O)OCCCl + [H]", "bond_dissociation_enthalpy_kj_per_mol": 418.4}

**Deprotonation enthalpy**

{"substituent": "carboxy", "molecule": "O=C(O)CC(=O)Cc1cccs1", "product": "O=C(O)CC(=O)[CH-]c1cccs1", "deprotonation_enthalpy_kj_per_mol": 1379.0}
{"substituent": "chloro", "molecule": "O=C(CCl)Cc1cccs1", "product": "O=C([CH-]c1cccs1)CCl", "deprotonation_enthalpy_kj_per_mol": 1421.6}
{"substituent": "4-aminophenyl", "molecule": "Nc1ccc(CC(=O)Cc2cccs2)cc1", "product": "Nc1ccc(CC(=O)[CH-]c2cccs2)cc1", "deprotonation_enthalpy_kj_per_mol": 1450.9}
{"substituent": "cyclopropyl", "molecule": "O=C(Cc1cccs1)CC1CC1", "product": "O=C([CH-]c1cccs1)CC1CC1", "deprotonation_enthalpy_kj_per_mol": 1451.4}
{"substituent": "trimethylsilyl", "molecule": "C[Si](C)(C)CC(=O)Cc1cccs1", "product": "C[Si](C)(C)CC(=O)[CH-]c1cccs1", "deprotonation_enthalpy_kj_per_mol": 1463.8}